# Electron affinities of radicals (calculated, gas phase, 298.15 K, machine-learned potential, ±1.9 kJ/mol)

| radical | anion | electron affinity (kJ/mol) |
| --- | --- | --- |
| CN([CH]C=O)[N+](=O)[O-] | CN([CH-]C=O)[N+](=O)[O-] | 230 |